Geometry (computed, isolated molecules, Å, at the energy minimum)

20
C8H9NOS
N -1.211 1.684 -0.134
C 0.669 -2.181 1.978
C 0.525 0.817 -1.750
H -1.493 0.046 -2.098
H 0.196 1.964 1.519
O 0.043 1.162 -3.052
C -0.543 -2.538 1.459
C -0.043 -0.149 1.104
H 1.858 -0.315 2.110
H -0.145 -0.950 -2.871
H -1.543 2.606 0.118
H 0.597 2.741 -0.749
C -0.464 -0.019 -2.420
C -0.096 1.281 0.731
H 1.329 -2.869 2.483
C 0.955 -0.804 1.774
C 0.154 1.756 -0.659
S -1.339 -1.211 0.728
H -1.008 -3.509 1.468
H 1.558 0.486 -1.739

Structure: c1csc([C@@H]2N[C@@H]2[C@H]2CO2)c1

20
C8H9NOS
C 2.510 -0.841 2.601
H -2.345 -1.306 -1.348
C -1.653 0.711 -1.910
C 1.543 0.070 2.917
H -0.206 0.964 1.888
H -3.172 -0.594 -2.826
H -1.629 1.366 -2.774
H -0.339 1.624 -0.446
H -0.164 -1.437 -0.867
C -0.426 0.742 -1.070
C 0.940 -0.444 0.729
O -2.891 0.740 -1.194
N 0.801 0.266 -1.723
H 3.316 -1.197 3.220
C 0.641 0.296 1.841
C 0.243 -0.478 -0.573
H 1.476 0.557 3.877
H 1.588 0.819 -1.397
S 2.330 -1.425 1.002
C -2.563 -0.432 -1.947

Structure: c1csc([C@@H]2N[C@H]2[C@H]2CO2)c1